# Vibrations of N=C(CC(=O)O)Cc1ccco1, C8H9NO3, calculated (gas phase, harmonic)

Frequencies (harmonic, cm-1): 26, 47, 52, 83, 100, 172, 276, 330, 357, 437, 453, 499, 554, 611, 650, 655, 666, 744, 755, 810, 826, 881, 900, 904, 926, 948, 964, 994, 1031, 1104, 1127, 1159, 1176, 1198, 1219, 1246, 1288, 1300, 1332, 1385, 1420, 1427, 1450, 1455, 1550, 1645, 1705, 1812, 3054, 3058, 3117, 3123, 3258, 3268, 3293, 3442, 3771
Zero-point energy: 103.0 kcal/mol
Entropy at 298.15 K (vibrations below 60 cm^-1 counted as 60): 442.2 J/(mol K)
Rotational constants (GHz): 1.309, 0.747, 0.578